Bond dissociation enthalpies, computed (gas phase, 298.15 K, ±2 kJ/mol):

NCc1c[nH]c([N+](=O)[O-])n1:

bond: radicals formed | bond dissociation enthalpy (kJ/mol)
C-N: amino radical, [NH2] + [CH2]c1c[nH]c([N+](=O)[O-])n1 | 317
C-C: [CH2]N + O=[N+]([O-])c1n[c]c[nH]1 | 432
N-H: [NH]Cc1c[nH]c([N+](=O)[O-])n1 + hydrogen atom, [H] | 417
C-H: N[CH]c1c[nH]c([N+](=O)[O-])n1 + hydrogen atom, [H] | 339
C-H: NCc1[c][nH]c([N+](=O)[O-])n1 + hydrogen atom, [H] | 507
N-H: NCC1=C[N]C([N+](=O)[O-])=N1 + hydrogen atom, [H] | 411
C-N: NCc1c[nH][c]n1 + O=[N+][O-] | 309

CSCC(N)CN(C)C:

C-S: methyl radical, [CH3] + CN(C)CC(N)C[S] | 304
C-S: C[S] + [CH2]C(N)CN(C)C | 306
C-C: [CH2]SC + CN(C)C[CH]N | 309
C-N: CSC[CH]CN(C)C + amino radical, [NH2] | 356
C-C: CSC[CH]N + [CH2]N(C)C | 305
C-N: [CH2]C(N)CSC + C[N]C | 332
C-N: C[N]CC(N)CSC + methyl radical, [CH3] | 323
C-H: [CH2]SCC(N)CN(C)C + hydrogen atom, [H] | 390
C-H: CS[CH]C(N)CN(C)C + hydrogen atom, [H] | 393
C-H: CSC[C](N)CN(C)C + hydrogen atom, [H] | 370
N-H: CSCC([NH])CN(C)C + hydrogen atom, [H] | 420
C-H: CSCC(N)[CH]N(C)C + hydrogen atom, [H] | 385
C-H: [CH2]N(C)CC(N)CSC + hydrogen atom, [H] | 388

CC(CCN(C)C)c1ccccc1:

C-C: methyl radical, [CH3] + CN(C)CC[CH]c1ccccc1 | 332
C-C: C[CH]c1ccccc1 + [CH2]CN(C)C | 323
C-C: [CH2]C(C)c1ccccc1 + [CH2]N(C)C | 345
C-N: [CH2]CC(C)c1ccccc1 + C[N]C | 336
C-N: C[N]CCC(C)c1ccccc1 + methyl radical, [CH3] | 326
C-C: C[CH]CCN(C)C + phenyl radical, [c]1ccccc1 | 428
C-H: [CH2]C(CCN(C)C)c1ccccc1 + hydrogen atom, [H] | 424
C-H: C[C](CCN(C)C)c1ccccc1 + hydrogen atom, [H] | 369
C-H: CC([CH]CN(C)C)c1ccccc1 + hydrogen atom, [H] | 415
C-H: CC(C[CH]N(C)C)c1ccccc1 + hydrogen atom, [H] | 389
C-H: [CH2]N(C)CCC(C)c1ccccc1 + hydrogen atom, [H] | 391
C-H: CC(CCN(C)C)c1[c]cccc1 + hydrogen atom, [H] | 467
C-H: CC(CCN(C)C)c1c[c]ccc1 + hydrogen atom, [H] | 470
C-H: CC(CCN(C)C)c1cc[c]cc1 + hydrogen atom, [H] | 472

ON=Cc1cccs1:

N-O: hydroxyl radical, [OH] + [N]=Cc1cccs1 | 266
C-C: [CH]=NO + [c]1cccs1 | 491
O-H: [O]N=Cc1cccs1 + hydrogen atom, [H] | 350
C-H: ON=[C]c1cccs1 + hydrogen atom, [H] | 435
C-H: ON=Cc1[c]ccs1 + hydrogen atom, [H] | 484
C-H: ON=Cc1c[c]cs1 + hydrogen atom, [H] | 484
C-H: ON=Cc1cc[c]s1 + hydrogen atom, [H] | 490

CNC[N+](=O)[O-]:

C-N: methyl radical, [CH3] + [NH]C[N+](=O)[O-] | 356
C-N: C[NH] + [CH2][N+](=O)[O-] | 367
C-H: [CH2]NC[N+](=O)[O-] + hydrogen atom, [H] | 399
N-H: C[N]C[N+](=O)[O-] + hydrogen atom, [H] | 425
C-H: CN[CH][N+](=O)[O-] + hydrogen atom, [H] | 351
C-N: [CH2]NC + O=[N+][O-] | 244

COc1c(C#N)cnn1C#N:

C-O: methyl radical, [CH3] + N#Cc1cnn(C#N)c1[O] | 253
C-O: methoxy radical, C[O] + N#Cc1[c]n(C#N)nc1 | 471
C-C: COc1[c]cnn1C#N + [C]#N | 587
C-N: COC1=C(C#N)C=N[N]1 + [C]#N | 415
C-H: [CH2]Oc1c(C#N)cnn1C#N + hydrogen atom, [H] | 424
C-H: COc1c(C#N)[c]nn1C#N + hydrogen atom, [H] | 495